Calculated positions (Å), a relaxed molecule. Atoms in no particular order

atom x y z
C1 -0.846 -1.434 0.172
C2 -0.640 2.966 -0.528
H3 1.720 1.042 -1.686
O4 1.466 1.049 1.351
H5 0.257 3.159 0.060
C6 0.020 -2.195 1.187
C7 2.132 -1.505 2.488
C8 1.299 -1.369 1.243
H9 -0.459 -2.181 2.167
C10 -0.559 0.055 0.433
F11 1.360 -1.313 3.592
H12 -1.241 0.452 1.194
F13 2.639 -2.764 2.577
C14 0.780 0.815 -2.189
H15 -3.134 0.956 -1.307
H16 -0.540 -1.709 -0.841
H17 -2.400 1.434 -2.835
H18 -2.300 -0.242 -2.299
H19 2.954 -0.794 2.530
H20 0.195 -3.231 0.909
C21 -2.274 0.794 -1.960
H22 -1.903 -1.676 0.264
Si23 -0.675 1.189 -1.080
H24 0.800 -0.233 -2.494
H25 1.945 -1.601 0.390
H26 -1.505 3.202 0.091
H27 -0.647 3.643 -1.384
C28 0.820 0.073 1.050
H29 0.735 1.419 -3.097

SMILES: C[Si](C)(C)[C@H]1CC[C@H](C(F)F)C1=O